**Effects of one substituent (calculated, isolated molecules, 298.15 K, machine-learned potential, ±3 kJ/mol)**

Bond dissociation enthalpy:

substituent: molecule; product; bond dissociation enthalpy (kJ/mol)
carbamoyl: COc1cccc(C(=O)OCC(N)=O)c1; COc1[c]c(C(=O)OCC(N)=O)ccc1 + [H]; 474
methoxycarbonyl: COC(=O)COC(=O)c1cccc(OC)c1; COC(=O)COC(=O)c1[c]c(OC)ccc1 + [H]; 475
tert-butyl: COc1cccc(C(=O)OCC(C)(C)C)c1; COc1[c]c(C(=O)OCC(C)(C)C)ccc1 + [H]; 476
aminomethyl: COc1cccc(C(=O)OCCN)c1; COc1[c]c(C(=O)OCCN)ccc1 + [H]; 476
ethyl: CCCOC(=O)c1cccc(OC)c1; CCCOC(=O)c1[c]c(OC)ccc1 + [H]; 476
phenyl: COc1cccc(C(=O)OCc2ccccc2)c1; COc1[c]c(C(=O)OCc2ccccc2)ccc1 + [H]; 476
isopropyl: COc1cccc(C(=O)OCC(C)C)c1; COc1[c]c(C(=O)OCC(C)C)ccc1 + [H]; 476
formyl: COc1cccc(C(=O)OCC=O)c1; COc1[c]c(C(=O)OCC=O)ccc1 + [H]; 476
cyclopropyl: COc1cccc(C(=O)OCC2CC2)c1; COc1[c]c(C(=O)OCC2CC2)ccc1 + [H]; 476
dimethylamino: COc1cccc(C(=O)OCN(C)C)c1; COc1[c]c(C(=O)OCN(C)C)ccc1 + [H]; 476
acetoxy: COc1cccc(C(=O)OCOC(C)=O)c1; COc1[c]c(C(=O)OCOC(C)=O)ccc1 + [H]; 476
acetamido: COc1cccc(C(=O)OCNC(C)=O)c1; COc1[c]c(C(=O)OCNC(C)=O)ccc1 + [H]; 476
vinyl: C=CCOC(=O)c1cccc(OC)c1; C=CCOC(=O)c1[c]c(OC)ccc1 + [H]; 476
methyl: CCOC(=O)c1cccc(OC)c1; CCOC(=O)c1[c]c(OC)ccc1 + [H]; 476
methylthio: COc1cccc(C(=O)OCSC)c1; COc1[c]c(C(=O)OCSC)ccc1 + [H]; 477
H: COC(=O)c1cccc(OC)c1; COC(=O)c1[c]c(OC)ccc1 + [H]; 477
amino: COc1cccc(C(=O)OCN)c1; COc1[c]c(C(=O)OCN)ccc1 + [H]; 477
mercapto: COc1cccc(C(=O)OCS)c1; COc1[c]c(C(=O)OCS)ccc1 + [H]; 477
cyano: COc1cccc(C(=O)OCC#N)c1; COc1[c]c(C(=O)OCC#N)ccc1 + [H]; 477
methoxy: COCOC(=O)c1cccc(OC)c1; COCOC(=O)c1[c]c(OC)ccc1 + [H]; 477
hydroxymethyl: COc1cccc(C(=O)OCCO)c1; COc1[c]c(C(=O)OCCO)ccc1 + [H]; 477
ethynyl: C#CCOC(=O)c1cccc(OC)c1; C#CCOC(=O)c1[c]c(OC)ccc1 + [H]; 477
trifluoromethyl: COc1cccc(C(=O)OCC(F)(F)F)c1; COc1[c]c(C(=O)OCC(F)(F)F)ccc1 + [H]; 477
carboxy: COc1cccc(C(=O)OCC(=O)O)c1; COc1[c]c(C(=O)OCC(=O)O)ccc1 + [H]; 477
chloro: COc1cccc(C(=O)OCCl)c1; COc1[c]c(C(=O)OCCl)ccc1 + [H]; 477
hydroxy: COc1cccc(C(=O)OCO)c1; COc1[c]c(C(=O)OCO)ccc1 + [H]; 477
fluoro: COc1cccc(C(=O)OCF)c1; COc1[c]c(C(=O)OCF)ccc1 + [H]; 477
acetyl: COc1cccc(C(=O)OCC(C)=O)c1; COc1[c]c(C(=O)OCC(C)=O)ccc1 + [H]; 477
bromo: COc1cccc(C(=O)OCBr)c1; COc1[c]c(C(=O)OCBr)ccc1 + [H]; 477
methylsulfonyl: COc1cccc(C(=O)OCS(C)(=O)=O)c1; COc1[c]c(C(=O)OCS(C)(=O)=O)ccc1 + [H]; 477
nitro: COc1cccc(C(=O)OC[N+](=O)[O-])c1; COc1[c]c(C(=O)OC[N+](=O)[O-])ccc1 + [H]; 477

Deprotonation enthalpy:

substituent: molecule; product; deprotonation enthalpy (kJ/mol)
acetamido: COC(=O)C(C#N)CNC(C)=O; COC(=O)[C-](C#N)CNC(C)=O; 1395
4-fluorophenyl: COC(=O)C(C#N)Cc1ccc(F)cc1; COC(=O)[C-](C#N)Cc1ccc(F)cc1; 1404
hydroxymethyl: COC(=O)C(C#N)CCO; COC(=O)[C-](C#N)CCO; 1404
ethynyl: C#CCC(C#N)C(=O)OC; C#CC[C-](C#N)C(=O)OC; 1411
methoxy: COCC(C#N)C(=O)OC; COC[C-](C#N)C(=O)OC; 1413
2-furyl: COC(=O)C(C#N)Cc1ccco1; COC(=O)[C-](C#N)Cc1ccco1; 1415
H: COC(=O)C(C)C#N; COC(=O)[C-](C)C#N; 1431

Oxime formation with NO:

substituent: molecule; product; reaction enthalpy (kJ/mol)
cyano: N#Cc1cccc(C(=O)CS)c1; N#Cc1cccc(C(CS)=NO)c1 + O; -49
trifluoromethyl: O=C(CS)c1cccc(C(F)(F)F)c1; ON=C(CS)c1cccc(C(F)(F)F)c1 + O; -48
chloro: O=C(CS)c1cccc(Cl)c1; ON=C(CS)c1cccc(Cl)c1 + O; -48
bromo: O=C(CS)c1cccc(Br)c1; ON=C(CS)c1cccc(Br)c1 + O; -47
methylsulfonyl: CS(=O)(=O)c1cccc(C(=O)CS)c1; CS(=O)(=O)c1cccc(C(CS)=NO)c1 + O; -47
fluoro: O=C(CS)c1cccc(F)c1; ON=C(CS)c1cccc(F)c1 + O; -47
ethynyl: C#Cc1cccc(C(=O)CS)c1; C#Cc1cccc(C(CS)=NO)c1 + O; -47
carbamoyl: NC(=O)c1cccc(C(=O)CS)c1; NC(=O)c1cccc(C(CS)=NO)c1 + O; -47
mercapto: O=C(CS)c1cccc(S)c1; ON=C(CS)c1cccc(S)c1 + O; -46
vinyl: C=Cc1cccc(C(=O)CS)c1; C=Cc1cccc(C(CS)=NO)c1 + O; -46
H: O=C(CS)c1ccccc1; ON=C(CS)c1ccccc1 + O; -46
isopropyl: CC(C)c1cccc(C(=O)CS)c1; CC(C)c1cccc(C(CS)=NO)c1 + O; -46
tert-butyl: CC(C)(C)c1cccc(C(=O)CS)c1; CC(C)(C)c1cccc(C(CS)=NO)c1 + O; -46
benzyl: O=C(CS)c1cccc(Cc2ccccc2)c1; ON=C(CS)c1cccc(Cc2ccccc2)c1 + O; -45
ethyl: CCc1cccc(C(=O)CS)c1; CCc1cccc(C(CS)=NO)c1 + O; -45
nitro: O=C(CS)c1cccc([N+](=O)[O-])c1; O=[N+]([O-])c1cccc(C(CS)=NO)c1 + O; -45
methylthio: CSc1cccc(C(=O)CS)c1; CSc1cccc(C(CS)=NO)c1 + O; -45
methyl: Cc1cccc(C(=O)CS)c1; Cc1cccc(C(CS)=NO)c1 + O; -45
methoxycarbonyl: COC(=O)c1cccc(C(=O)CS)c1; COC(=O)c1cccc(C(CS)=NO)c1 + O; -45
hydroxy: O=C(CS)c1cccc(O)c1; ON=C(CS)c1cccc(O)c1 + O; -45
carboxy: O=C(O)c1cccc(C(=O)CS)c1; O=C(O)c1cccc(C(CS)=NO)c1 + O; -45
phenyl: O=C(CS)c1cccc(-c2ccccc2)c1; ON=C(CS)c1cccc(-c2ccccc2)c1 + O; -45
acetoxy: CC(=O)Oc1cccc(C(=O)CS)c1; CC(=O)Oc1cccc(C(CS)=NO)c1 + O; -44
amino: Nc1cccc(C(=O)CS)c1; Nc1cccc(C(CS)=NO)c1 + O; -44
methoxy: COc1cccc(C(=O)CS)c1; COc1cccc(C(CS)=NO)c1 + O; -44
acetamido: CC(=O)Nc1cccc(C(=O)CS)c1; CC(=O)Nc1cccc(C(CS)=NO)c1 + O; -44
dimethylamino: CN(C)c1cccc(C(=O)CS)c1; CN(C)c1cccc(C(CS)=NO)c1 + O; -43
cyclopropyl: O=C(CS)c1cccc(C2CC2)c1; ON=C(CS)c1cccc(C2CC2)c1 + O; -41
aminomethyl: NCc1cccc(C(=O)CS)c1; NCc1cccc(C(CS)=NO)c1 + O; -40
hydroxymethyl: O=C(CS)c1cccc(CO)c1; OCc1cccc(C(CS)=NO)c1 + O; -37